## Bonds broken and formed, computed (isolated molecules, 298.15 K, bond dissociation enthalpies in kcal/mol, from a machine-learned potential, ±0.5 kcal/mol)

N#CCC(N)CCN + O (water) → NCCO (ethanolamine) + N#CCCN: ΔH 14.1 kcal/mol
  broken: C-C in N#CCC(N)CCN 84.5, O-H in O (water) 118.6
  formed: C-O in NCCO (ethanolamine) 96.7, C-H in N#CCCN 92.3